# Conformers, calculated (isolated molecules, atoms numbered as in the SMILES, hydrogens last, ±0.4 kJ/mol)

## CN(C)c1cc2ccc(C(=O)O)cc2o1

conformer	shape	energy above the lowest (kJ/mol)
1	C1-N2-C4-C5 -147°; C8-C9-C10-O11 180°; C9-C10-O12-H25 180°	0.0
2	C1-N2-C4-C5 147°; C8-C9-C10-O11 1°; C9-C10-O12-H25 -180°	0.2
3	C1-N2-C4-C5 149°; C8-C9-C10-O11 -165°; C9-C10-O12-H25 7°	24.1
4	C1-N2-C4-C5 8°; C8-C9-C10-O11 -18°; C9-C10-O12-H25 -8°	26.1

## CN(C)c1cc2ccc(S(C)(=O)=O)cc2o1

conformer	shape	energy above the lowest (kJ/mol)
1	C1-N2-C4-C5 -8°; C8-C9-S10-C11 -90°	0.0
2	C1-N2-C4-C5 -148°; C8-C9-S10-C11 86°	0.4

## CN(C)c1ccc2cc(C#N)oc2c1

conformer	shape	energy above the lowest (kJ/mol)
1	C1-N2-C4-C5 20°	0.0
2	C1-N2-C4-C5 179°	1.2

## CN(C)c1ccc2cc(O)oc2c1

conformer	shape	energy above the lowest (kJ/mol)
1	C1-N2-C4-C5 -165°; C8-C9-O10-H23 180°	0.0
2	C1-N2-C4-C5 -166°; C8-C9-O10-H23 0°	3.7

## CN(C)c1ccc2cc([N+](=O)[O-])oc2c1

conformer	shape	energy above the lowest (kJ/mol)
1	C1-N2-C4-C5 19°; C8-C9-N10-O11 -180°	0.0
2	C1-N2-C4-C5 -46°; C8-C9-N10-O11 180°	1.6

## COC(=O)c1cc2ccc(C(C)=O)cc2o1

conformer	shape	energy above the lowest (kJ/mol)
1	C1-O2-C3-O4 0°; O2-C3-C5-C6 -180°; C9-C10-C11-C12 -180°	0.0
2	C1-O2-C3-O4 0°; O2-C3-C5-C6 180°; C9-C10-C11-C12 0°	0.4
3	C1-O2-C3-O4 0°; O2-C3-C5-C6 0°; C9-C10-C11-C12 -180°	0.4
4	C1-O2-C3-O4 0°; O2-C3-C5-C6 0°; C9-C10-C11-C12 1°	1.8